Bonds broken and formed (calculated, gas phase, 298.15 K, bond dissociation enthalpies in kJ/mol, machine-learned potential, ±3 kJ/mol):

COc1cc(OCC[Si](C)(C)C)c(Br)cn1 + N (ammonia) → C[Si](C)(C)N + CCOc1cc(OC)ncc1Br; broken Si-C in COc1cc(OCC[Si](C)(C)C)c(Br)cn1 387.4, N-H in N (ammonia) 448.6; formed Si-N in C[Si](C)(C)N 458.6, C-H in CCOc1cc(OC)ncc1Br 431.1; ΔH 836.0 - 889.7 = -53.7 kJ/mol

CN(C)C1CC(C(N)=O)C(=O)O1 + O (water) → CN(C)C1CC(O)C(=O)O1 + NC=O (formamide); broken C-C in CN(C)C1CC(C(N)=O)C(=O)O1 351.2, O-H in O (water) 496.4; formed C-O in CN(C)C1CC(O)C(=O)O1 373.3, C-H in NC=O (formamide) 392.6; ΔH 847.6 - 765.9 = 81.7 kJ/mol